**Acidities of CC(=O)OC(O)Cl, computed (gas phase, 298.15 K, ±1.8 kJ/mol)**

ion formed: atom | deprotonation enthalpy (kJ/mol)
[CH2-]C(=O)OC(O)Cl: C | 1467.2